Conformers of CC(=O)[C@@H]1NCSC[C@@H]1/N=N/c1ccc2ncnnc2c1 (calculated, gas phase, atoms numbered as in the SMILES, hydrogens last, machine-learned potential, ±0.004 eV):

conformer: shape | ΔE (eV)
1: C1-C2-C4-N5 -29°; C8-C9-N10-N11 72°; N10-N11-C12-C13 3°; C2 on C4 equatorial; N10 on C9 axial | 0.000
2: C1-C2-C4-N5 -31°; C8-C9-N10-N11 80°; N10-N11-C12-C13 14°; C2 on C4 equatorial; N10 on C9 axial | 0.002
3: C1-C2-C4-N5 -165°; C8-C9-N10-N11 121°; N10-N11-C12-C13 5°; C2 on C4 equatorial; N10 on C9 axial | 0.013
4: C1-C2-C4-N5 -27°; C8-C9-N10-N11 75°; N10-N11-C12-C13 -153°; C2 on C4 equatorial; N10 on C9 axial | 0.022
5: C1-C2-C4-N5 -23°; C8-C9-N10-N11 75°; N10-N11-C12-C13 -152°; C2 on C4 equatorial; N10 on C9 axial | 0.022